Calculated reaction enthalpies from bond strengths (gas phase, 298.15 K, bond dissociation enthalpies in kJ/mol, machine-learned potential, ±2 kJ/mol)

C=CC1CCCCC1=O + chlorine, ClCl -> vinyl chloride, C=CCl + O=C1CCCCC1Cl: ΔH -86.8 kJ/mol
  broken: C-C in C=CC1CCCCC1=O 381.6, Cl-Cl in chlorine, ClCl 242.0
  formed: C-Cl in vinyl chloride, C=CCl 396.0, C-Cl in O=C1CCCCC1Cl 314.4

CC1CC(N)CCC1=O + hydrogen peroxide, OO -> NC1CCC(=O)C(CO)C1 + water, O: ΔH -264.7 kJ/mol
  broken: C-H in CC1CC(N)CCC1=O 426.5, O-O in hydrogen peroxide, OO 209.5
  formed: C-O in NC1CCC(=O)C(CO)C1 404.3, H-O in water, O 496.4

CSC1CCC(=O)CC1 + hydrogen sulfide, S -> CSC1CCC(=O)C(S)C1 + hydrogen, [H][H]: ΔH 51.5 kJ/mol
  broken: C-H in CSC1CCC(=O)CC1 383.2, S-H in hydrogen sulfide, S 380.5
  formed: C-S in CSC1CCC(=O)C(S)C1 276.8, H-H in hydrogen, [H][H] 435.4